Relaxed molecules, computed positions (Å). Atoms in the order of the SMILES, hydrogens last

atom	x (Å)	y (Å)	z (Å)
C1	-3.608	-1.108	2.032
O2	-2.487	-0.318	1.612
C3	-1.422	-1.024	1.266
O4	-1.341	-2.227	1.289
C5	-0.249	-0.135	0.835
O6	-0.269	1.055	1.025
C7	0.911	-0.875	0.224
C8	1.896	0.080	-0.414
C9	1.314	0.776	-1.627
O10	0.223	0.462	-2.069
Si11	2.270	2.193	-2.500
H12	-3.924	-1.765	1.225
H13	-3.340	-1.707	2.898
H14	-4.385	-0.397	2.278
H15	1.380	-1.463	1.016
H16	0.522	-1.592	-0.497
H17	2.225	0.847	0.292
H18	2.798	-0.445	-0.741
H19	1.650	3.465	-2.093
H20	3.691	2.182	-2.097
H21	2.145	1.995	-3.953

Bonds of each atom but hydrogen, with their lengths:
C1: O2 1.434, H12 1.088, H13 1.087, H14 1.082
O2: C1 1.434, C3 1.324
C3: O2 1.324, O4 1.206, C5 1.534
O4: C3 1.206
C5: C3 1.534, O6 1.205, C7 1.505
O6: C5 1.205
C7: C5 1.505, C8 1.513, H15 1.092, H16 1.089
C8: C7 1.513, C9 1.515, H17 1.093, H18 1.094
C9: C8 1.515, O10 1.218, Si11 1.919
O10: C9 1.218
Si11: C9 1.919, H19 1.472, H20 1.477, H21 1.472

Double bonds: C3=O4, C5=O6, C9=O10

SMILES: COC(=O)C(=O)CCC(=O)[SiH3]


atom	x (Å)	y (Å)	z (Å)
N1	-2.067	4.327	2.601
C2	-1.784	3.273	2.214
C3	-1.433	1.969	1.731
C4	-2.250	1.331	0.796
C5	-1.906	0.069	0.335
C6	-0.754	-0.565	0.797
C7	-0.373	-1.921	0.253
C8	0.384	-1.756	-1.036
O9	-0.043	-2.022	-2.130
O10	1.618	-1.243	-0.819
P11	2.560	-0.662	-2.021
O12	3.889	-0.384	-1.532
O13	1.728	0.578	-2.534
O14	2.427	-1.709	-3.164
C15	0.058	0.081	1.727
C16	-0.276	1.343	2.197
H17	-3.143	1.824	0.441
H18	-2.537	-0.427	-0.392
H19	-1.255	-2.521	0.043
H20	0.266	-2.445	0.961
H21	2.083	1.404	-2.194
H22	1.500	-1.985	-3.272
H23	0.959	-0.402	2.080
H24	0.349	1.844	2.921

Bonds of each atom but hydrogen, with their lengths:
N1: C2 1.158
C2: N1 1.158, C3 1.434
C3: C2 1.434, C4 1.396, C16 1.396
C4: C3 1.396, C5 1.387, H17 1.080
C5: C4 1.387, C6 1.394, H18 1.083
C6: C5 1.394, C7 1.510, C15 1.393
C7: C6 1.510, C8 1.504, H19 1.087, H20 1.088
C8: C7 1.504, O9 1.204, O10 1.354
O9: C8 1.204
O10: C8 1.354, P11 1.634
P11: O10 1.634, O12 1.443, O13 1.579, O14 1.556
O12: P11 1.443
O13: P11 1.579, H21 0.961
O14: P11 1.556, H22 0.973
C15: C6 1.393, C16 1.387, H23 1.082
C16: C3 1.396, C15 1.387, H24 1.080

Double bonds: C8=O9, P11=O12
Triple bond: N1#C2
Aromatic bonds: C3:C4, C3:C16, C4:C5, C5:C6, C6:C15, C15:C16

SMILES: N#Cc1ccc(CC(=O)OP(=O)(O)O)cc1


atom	x (Å)	y (Å)	z (Å)
O1	1.414	-1.154	2.488
C2	0.632	-0.387	2.008
C3	1.003	0.818	1.182
C4	0.899	0.496	-0.293
C5	-0.010	1.161	-1.111
C6	-0.092	0.870	-2.469
C7	0.743	-0.102	-2.986
F8	0.670	-0.391	-4.296
C9	1.653	-0.788	-2.201
C10	1.725	-0.481	-0.849
O11	-0.700	-0.669	2.192
N12	-1.579	0.284	1.636
C13	-2.793	-0.095	1.778
S14	-3.441	-1.534	2.503
H15	0.368	1.663	1.427
H16	2.033	1.045	1.446
H17	-0.662	1.909	-0.685
H18	-0.787	1.380	-3.118
H19	2.286	-1.541	-2.647
H20	2.426	-1.010	-0.217
H21	-3.529	0.591	1.384
H22	-2.258	-2.066	2.827

Bonds of each atom but hydrogen, with their lengths:
O1: C2 1.196
C2: O1 1.196, C3 1.507, O11 1.374
C3: C2 1.507, C4 1.513, H15 1.085, H16 1.087
C4: C3 1.513, C5 1.392, C10 1.395
C5: C4 1.392, C6 1.391, H17 1.080
C6: C5 1.391, C7 1.382, H18 1.079
C7: C6 1.382, F8 1.343, C9 1.384
F8: C7 1.343
C9: C7 1.384, C10 1.388, H19 1.080
C10: C4 1.395, C9 1.388, H20 1.082
O11: C2 1.374, N12 1.411
N12: O11 1.411, C13 1.280
C13: N12 1.280, S14 1.737, H21 1.081
S14: C13 1.737, H22 1.337

Double bonds: O1=C2, N12=C13
Aromatic bonds: C4:C5, C4:C10, C5:C6, C6:C7, C7:C9, C9:C10

N12=C13 Z: O11 and S14 on the same side

SMILES: O=C(Cc1ccc(F)cc1)O/N=C\S